## Geometry of CC(C)[C@@H](N)C(=O)OCBr, C6H12BrNO2 (calculated, isolated molecules, Å, at the energy minimum)

22
CC(C)[C@@H](N)C(=O)OCBr C6H12BrNO2
H -1.74 0.67 0.63
H -1.85 -0.42 2.01
H -0.43 -2.88 0.67
H -0.18 -2.29 2.32
H 0.05 -1.47 -2.46
C 0.37 0.88 -1.02
H 0.52 -0.08 1.41
H 1.42 -0.93 -0.70
N -0.41 -1.40 -1.56
H -2.20 -1.02 0.40
C 1.34 2.94 -0.50
O -0.41 1.41 -1.75
H 1.00 3.24 -1.49
H -1.29 -0.93 -1.74
Br 0.10 3.75 0.76
C -0.09 -0.75 0.81
H 2.32 3.31 -0.25
C 0.14 -2.18 1.28
C 0.38 -0.59 -0.65
C -1.56 -0.35 0.97
O 1.36 1.55 -0.36
H 1.19 -2.45 1.22

Rotational constants (GHz): 1.669, 0.473, 0.425